Geometry (calculated, gas phase, Å, at the energy minimum):

**C#CC[C@H](CC1CC1)N=O, C8H11NO**

Rotational constants (GHz): 1.893, 0.858, 0.629

21
C#CC[C@H](CC1CC1)N=O C8H11NO
C 0.4414 -0.0559 1.0234
H 1.7356 0.7202 2.5641
H -1.7826 0.6316 -2.4526
H 0.7338 -1.0990 1.1572
C 0.0216 0.2257 -0.4145
H -0.4029 1.2328 -0.4628
C -0.9755 -0.7701 -0.9409
C 2.7856 0.6924 0.7560
H -0.6380 -1.7986 -0.9357
H -2.1094 -1.1201 -2.8221
H -2.7270 0.3327 -0.1508
C -1.8748 -0.3768 -2.0763
H 0.9231 0.2260 -1.0299
H -3.0598 -1.4206 -0.5072
H 1.2065 1.9200 1.3957
C 3.7956 0.5048 0.1264
C 1.5473 0.8890 1.5030
H 4.6909 0.3485 -0.4223
N -0.7313 0.2214 1.8957
O -1.1375 -0.7480 2.4884
C -2.4424 -0.5560 -0.6949

**C#CC[C@H](CNC(C)=O)N=O, C7H10N2O2**

Rotational constants (GHz): 2.131, 0.575, 0.534

21
C#CC[C@H](CNC(C)=O)N=O C7H10N2O2
N 1.4759 -0.1428 -0.7626
O -1.5029 -0.9709 -1.4467
H -1.5380 2.5213 0.0242
C 2.6615 -2.2564 -0.5556
H 1.1379 1.3120 0.6573
O 1.8228 -0.9897 1.2960
C -2.8951 1.2975 1.0514
C -4.0167 0.9482 1.3169
H 3.5542 -2.4871 0.0180
H 2.9296 -2.0661 -1.5925
H -0.9967 1.9876 1.6126
H -5.0060 0.6448 1.5532
H -0.7535 -0.3697 0.6992
C -0.7582 0.5219 0.0730
H 0.6632 1.7466 -0.9937
C 0.6754 0.9439 -0.2568
C 1.9606 -1.0902 0.0902
C -1.5253 1.6734 0.7120
H 2.0004 -3.1203 -0.5147
N -1.3952 0.2125 -1.2312
H 1.5060 -0.3164 -1.7501

**C#CC[C@H](Cc1ccc([N+](=O)[O-])cc1)N=O, C11H10N2O3**

Rotational constants (GHz): 0.946, 0.300, 0.255

26
C#CC[C@H](Cc1ccc([N+](=O)[O-])cc1)N=O C11H10N2O3
O -0.6609 -4.8945 -0.0403
H -2.4231 4.1098 0.7292
H 1.1475 2.3822 2.1848
C 0.1703 -0.1103 -0.8347
H -1.8116 0.6154 -0.4480
N -1.4216 -3.9398 0.0158
C 0.4718 -2.5036 -0.6111
H 2.0287 -1.1404 -1.1511
C 0.7417 1.2550 -1.1066
C 0.9842 -1.2441 -0.8890
C -1.5743 3.4959 0.9024
H 0.2516 0.9716 1.6712
C -0.8693 -2.6115 -0.2786
O 2.8272 0.6635 1.4462
C -1.1761 -0.2586 -0.4970
O -2.6084 -4.0092 0.2996
C 0.5624 1.9707 1.3631
H 1.7882 2.8668 -0.1781
H -0.0498 1.9338 -1.4204
H 1.4748 1.2003 -1.9117
C -1.7076 -1.5101 -0.2166
C -0.6116 2.8054 1.1244
N 2.6940 1.1065 0.3330
H -2.7454 -1.6423 0.0449
H 1.0864 -3.3888 -0.6488
C 1.4309 1.8763 0.1175